## Computed effects of one substituent (gas phase, 298.15 K, ±0.5 kcal/mol)

### Bond dissociation enthalpy

substituent: molecule, product, bond dissociation enthalpy (kcal/mol)
- dihydroxyboryl: O=C(CCO)CB(O)O, O=C([CH]B(O)O)CCO + [H], 92.3
- vinyl: C=CCC(=O)CCO, C=C[CH]C(=O)CCO + [H], 82.8
- methyl: CCC(=O)CCO, C[CH]C(=O)CCO + [H], 91.2
- cyanomethyl: N#CCCC(=O)CCO, N#CC[CH]C(=O)CCO + [H], 93.9
- trifluoromethyl: O=C(CCO)CC(F)(F)F, O=C([CH]C(F)(F)F)CCO + [H], 97.9

substituent: molecule, product, bond dissociation enthalpy (kcal/mol)
- carboxy: O=C(O)COCOCc1ccco1, O=C(O)[CH]OCOCc1ccco1 + [H], 90.2
- methyl: CCOCOCc1ccco1, C[CH]OCOCc1ccco1 + [H], 95.9
- H: COCOCc1ccco1, [CH2]OCOCc1ccco1 + [H], 97.0
- 2-oxopropyl: CC(=O)CCOCOCc1ccco1, CC(=O)C[CH]OCOCc1ccco1 + [H], 95.5
- allyl: C=CCCOCOCc1ccco1, C=CC[CH]OCOCc1ccco1 + [H], 96.3

### Deprotonation enthalpy

substituent: molecule, product, deprotonation enthalpy (kcal/mol)
- fluoro: CCNC(=O)NCF, CC[N-]C(=O)NCF, 353.9
- methylsulfonyl: CCNC(=O)NCS(C)(=O)=O, CC[N-]C(=O)NCS(C)(=O)=O, 345.8
- benzyl: CCNC(=O)NCCc1ccccc1, CC[N-]C(=O)NCCc1ccccc1, 357.2
- methyl: CCNC(=O)NCC, CC[N-]C(=O)NCC, 361.1
- acetamido: CCNC(=O)NCNC(C)=O, CC[N-]C(=O)NCNC(C)=O, 353.6